Distorted molecules: calculated positions (Å) and forces (eV/Å, ±0.009); atoms in the order of the SMILES, hydrogens last

## COC(=O)C(=S)CS

Energy above the relaxed shape: 1.697 eV

atom x y z Fx Fy Fz
C1 0.468 -0.674 2.452 -3.777 -2.350 4.129
O2 0.618 -0.021 1.353 1.828 4.652 -6.403
C3 -0.357 0.055 0.386 0.896 -1.728 4.069
O4 -1.384 -0.526 0.549 -1.327 -0.618 -0.271
C5 -0.127 0.920 -0.732 -0.359 -1.004 -0.040
S6 0.553 2.304 -0.602 1.800 3.274 0.484
C7 -0.714 0.469 -1.945 2.582 -0.747 -3.277
S8 0.361 -1.066 -2.507 2.128 3.050 0.236
H9 -0.409 -0.305 3.025 0.185 0.083 -0.104
H10 1.267 -0.599 3.148 1.147 -0.114 -0.106
H11 0.144 -1.658 2.194 0.335 -1.343 0.470
H12 -1.607 -0.034 -1.870 -2.308 -0.487 0.210
H13 -0.571 1.225 -2.744 -0.691 -0.656 0.524
H14 1.613 -0.167 -2.583 -2.439 -2.011 0.078

## CC(=O)O[C@H](CC1CCC1)[N+](=O)[O-]

Energy above the relaxed shape: 1.792 eV

atom x y z Fx Fy Fz
C1 -1.491 2.128 2.901 -1.235 4.784 0.484
C2 -0.158 1.843 2.436 -0.760 -1.255 -2.266
O3 0.865 1.913 2.967 3.539 0.877 3.349
O4 -0.140 1.386 1.166 -2.900 -0.545 -1.382
C5 0.991 0.832 0.659 -1.472 -0.532 -2.547
C6 0.833 0.598 -0.871 -3.109 -1.551 2.499
C7 -0.254 -0.508 -1.165 3.554 0.578 -0.990
C8 0.099 -2.023 -1.008 2.457 2.289 -2.046
C9 -0.627 -2.235 -2.327 -3.258 -0.667 0.874
C10 -0.466 -0.767 -2.647 0.811 1.375 -3.005
N11 1.322 -0.458 1.290 4.714 -0.329 -0.485
O12 2.523 -0.877 1.007 -3.413 0.831 0.498
O13 0.598 -0.916 2.108 -1.163 -1.099 0.880
H14 -1.464 2.682 3.889 0.162 -0.640 -1.221
H15 -2.119 1.332 3.020 -1.184 -2.450 0.131
H16 -2.035 2.811 2.145 0.972 -0.975 1.098
H17 1.775 1.442 0.853 2.705 1.590 0.632
H18 1.760 0.324 -1.204 2.212 -0.788 -1.154
H19 0.476 1.463 -1.350 -0.137 1.386 -0.358
H20 -1.155 -0.247 -0.742 -1.991 0.470 1.218
H21 1.224 -2.077 -1.207 -1.399 -0.284 0.555
H22 -0.167 -2.419 -0.099 -0.608 -1.533 1.781
H23 -1.745 -2.473 -2.145 1.633 0.322 -0.186
H24 -0.280 -2.955 -3.012 0.582 -0.845 -0.772
H25 -1.318 -0.182 -3.171 1.403 -1.075 0.748
H26 0.530 -0.647 -3.319 -2.113 0.065 1.665